## Computed geometry (gas phase, Å, at the energy minimum)

55
C18H34N2S
H -2.8844 -0.7936 2.1580
H 2.1640 -3.0121 -2.0809
H -1.6523 -1.3198 1.0564
H 3.8584 1.1377 -1.4190
H -2.0707 0.7115 5.0717
C -2.3945 0.6661 0.6544
H -1.5760 1.3847 0.5509
C 2.4431 -1.1993 -0.9571
C 0.6009 -2.9033 -0.6316
H 0.3188 -3.9432 -0.7934
C -3.6774 1.4066 1.0534
H 4.5549 1.0904 -3.8590
H 0.4970 -2.6904 0.4456
H -3.8566 0.3911 3.4981
H -3.9321 2.0850 0.2380
C 3.9025 -1.0354 -1.4098
H 4.5462 -1.2516 -0.5541
C -3.5343 1.4201 3.6592
H 0.0732 -0.1230 2.0759
H 0.6420 -0.1719 -3.7100
H -0.7638 1.2826 -1.7214
H 2.2669 1.6766 -3.3185
H 5.3795 0.4163 -1.9286
H 1.9299 -1.3386 -3.5564
H -4.6362 2.7431 2.3729
C 2.5767 0.7031 -3.7327
C 2.0422 -2.6726 -1.0497
S -2.6900 0.0336 -1.0383
H -1.2085 -0.0166 -2.8348
C -0.9656 1.2579 3.3115
H 1.6162 0.7280 -1.3878
H -4.2221 1.8280 4.4014
C 1.6016 -0.3527 -3.2257
C -3.6813 2.2151 2.3541
C -1.0531 0.2319 -1.7851
H -1.2387 -2.2198 -1.2120
C -2.1314 1.4553 4.2728
C 4.2969 0.3138 -2.0027
H -0.9774 2.0500 2.5592
H -1.9989 2.4288 4.7523
H 2.3769 -0.9072 0.0983
H -0.0399 1.4045 3.8724
C 0.0317 -0.6490 -1.1889
N -0.2644 -2.0491 -1.4345
H 2.5002 0.7744 -4.8185
C 1.4372 -0.3070 -1.7028
H -4.4852 0.6687 1.1013
H -2.9164 2.9949 2.3047
H 2.7152 -3.2710 -0.4309
C -0.8768 -0.0964 2.6178
H 4.1338 -1.7845 -2.1701
C -1.9922 -0.4572 1.6296
H 0.0638 -0.4434 -0.1045
N 3.9658 0.3941 -3.4237
H -0.8149 -0.8854 3.3725
SMILES: C1CCCC(SC[C@H]2NCC[C@H]3CCNCC[C@H]32)CCC1